**Computed heats of reaction (gas phase, 298.15 K, from a machine-learned potential, ±3 kJ/mol)**

reaction	heat of reaction (kJ/mol)	Gibbs energy of reaction (kJ/mol)
COC(=O)c1cc(F)cc(C#N)c1 + O -> N#Cc1cc(F)cc(C(=O)O)c1 + CO	23	18
N#Cc1cc(F)cc(C(=O)O)c1Cl + Cl -> N#Cc1cc(F)cc(C(=O)O)c1 + ClCl	88	85
CNC(=O)c1cc(F)cc(C#N)c1 + O -> N#Cc1cc(F)cc(C(=O)O)c1 + CN	27	25
NC(=O)c1cc(F)cc(C(=O)O)c1 -> N#Cc1cc(F)cc(C(=O)O)c1 + O	82	34
N#Cc1cc(C(=O)O)cc(F)c1[N+](=O)[O-] + O -> N#Cc1cc(F)cc(C(=O)O)c1 + O[N+](=O)[O-]	69	64
N#Cc1cc(F)c(Cl)c(C(=O)O)c1 + Cl -> N#Cc1cc(F)cc(C(=O)O)c1 + ClCl	87	85
N#Cc1cc(F)c([N+](=O)[O-])c(C(=O)O)c1 + O -> N#Cc1cc(F)cc(C(=O)O)c1 + O[N+](=O)[O-]	66	60
C#N + Cc1cc(F)cc(C(=O)O)c1 -> N#Cc1cc(F)cc(C(=O)O)c1 + C	-26	-21